Computed effects of one substituent (isolated molecules, 298.15 K, from a machine-learned potential, ±0.6 kcal/mol)

Bond dissociation enthalpy:

substituent: molecule; product; bond dissociation enthalpy (kcal/mol)
- acetyl: CC(=O)C(=O)CCc1ccccc1; CC(=O)C(=O)[CH]Cc1ccccc1 + [H]; 89.9
- H: O=CCCc1ccccc1; O=C[CH]Cc1ccccc1 + [H]; 90.5
- chloromethyl: O=C(CCl)CCc1ccccc1; O=C([CH]Cc1ccccc1)CCl + [H]; 91.2
- methoxy: COC(=O)CCc1ccccc1; COC(=O)[CH]Cc1ccccc1 + [H]; 94.3
- fluoro: O=C(F)CCc1ccccc1; O=C(F)[CH]Cc1ccccc1 + [H]; 94.4

- 4-nitrophenyl: C=CC(N=C=O)c1ccc([N+](=O)[O-])cc1; [CH]=C + O=C=N[CH]c1ccc([N+](=O)[O-])cc1; 81.6
- acetyl: C=CC(N=C=O)C(C)=O; [CH]=C + CC(=O)[CH]N=C=O; 82.8
- propynyl: C=CC(C#CC)N=C=O; [CH]=C + CC#C[CH]N=C=O; 82.9
- cyclobutyl: C=CC(N=C=O)C1CCC1; [CH]=C + O=C=N[CH]C1CCC1; 93.4
- allyl: C=CCC(C=C)N=C=O; C=CC[CH]N=C=O + [CH]=C; 93.5

Hydrogenation of the C=O bond with [H][H]:

substituent: molecule; product; reaction enthalpy (kcal/mol)
- methoxycarbonyl: COC(=O)C(O)C(=O)Cc1ccc(Cl)cc1; COC(=O)C(O)C(O)Cc1ccc(Cl)cc1; -18.7
- bromo: O=C(Cc1ccc(Cl)cc1)C(O)Br; OC(Br)C(O)Cc1ccc(Cl)cc1; -17.7
- H: O=C(CO)Cc1ccc(Cl)cc1; OCC(O)Cc1ccc(Cl)cc1; -15.7
- isopropenyl: C=C(C)C(O)C(=O)Cc1ccc(Cl)cc1; C=C(C)C(O)C(O)Cc1ccc(Cl)cc1; -14.5
- silyl: O=C(Cc1ccc(Cl)cc1)C(O)[SiH3]; OC([SiH3])C(O)Cc1ccc(Cl)cc1; -13.0